Computed proton affinities (isolated molecules, 298.15 K, ±0.5 kcal/mol)

CP(C)C1SCC1N:

| ion formed | atom | proton affinity (kcal/mol) |
| --- | --- | --- |
| C[PH+](C)C1SCC1N | P | 231.6 |
| CP(C)C1SCC1[NH3+] | N | 219.8 |
| CP(C)C1[SH+]CC1N | S | 205.6 |

Cc1cnc(CN)cn1:

| ion formed | atom | proton affinity (kcal/mol) |
| --- | --- | --- |
| Cc1c[nH+]c(CN)cn1 | N | 226.2 |
| Cc1cnc(C[NH3+])cn1 | N | 223.2 |
| Cc1cnc(CN)c[nH+]1 | N | 221.3 |